Calculated forces (±0.009 eV/Å), one bond to hydrogen stretched or pressed. Atoms in the order of the SMILES, hydrogens last

molecule,bond,relaxed length (Å),length (Å),"force on H, away from its neighbour (eV/Å)",energy above the relaxed shape (eV)
C=C(C)CN(C=O)CCOC,C1–H12,1.080,1.405,-4.755,1.039
CO[C@H]1CC[C@@H]1[S@](C)=O,C1–H11,1.094,1.204,-2.555,0.156